Relaxed molecules: calculated positions (Å); atoms in the order of the SMILES, hydrogens last

**C[Si](C)(C)C[C@H](O)[C@H](O)c1ccco1**

atom x y z
C1 -0.405 -1.865 -2.755
Si2 -1.048 -1.625 -1.017
C3 -0.294 -2.881 0.136
C4 -2.910 -1.817 -1.006
C5 -0.660 0.128 -0.438
C6 0.711 0.629 -0.836
O7 1.681 -0.320 -0.416
C8 1.044 2.001 -0.247
O9 2.373 2.279 -0.692
C10 0.936 2.053 1.237
C11 1.600 1.442 2.252
C12 0.994 1.903 3.465
C13 0.007 2.753 3.092
O14 -0.043 2.864 1.739
H15 -0.656 -2.860 -3.127
H16 0.680 -1.761 -2.783
H17 -0.835 -1.136 -3.444
H18 -0.664 -2.746 1.153
H19 -0.541 -3.898 -0.177
H20 0.789 -2.777 0.157
H21 -3.202 -2.827 -1.298
H22 -3.318 -1.629 -0.011
H23 -3.384 -1.120 -1.698
H24 -0.760 0.166 0.652
H25 -1.415 0.805 -0.848
H26 0.763 0.742 -1.925
H27 2.538 0.074 -0.607
H28 0.341 2.731 -0.658
H29 2.730 2.986 -0.151
H30 2.402 0.735 2.142
H31 1.255 1.631 4.472
H32 -0.710 3.336 3.638

Aromatic bonds: C10:C11, C10:O14, C11:C12, C12:C13, C13:O14

Angles: C1–Si2–C3 110°, C1–Si2–C4 110°, C1–Si2–C5 110°, C3–Si2–C4 109°, C3–Si2–C5 111°, C4–Si2–C5 107°, Si2–C5–C6 114°, C5–C6–O7 109°, C5–C6–C8 113°, O7–C6–C8 110°, C6–C8–O9 105°, C6–C8–C10 114°, O9–C8–C10 112°, C8–C10–C11 134°, C8–C10–O14 116°, C11–C10–O14 110°, C10–C11–C12 106°, C11–C12–C13 106°, C12–C13–O14 111°, C10–O14–C13 107°

C6 [C@H]: H26, O7, C8 anticlockwise seen from C5
C8 [C@H]: H28, O9, C10 anticlockwise seen from C6

**O=C(O)CC(=O)O/N=C\Br**

atom x y z
O1 0.688 -2.048 -2.856
C2 0.173 -1.858 -1.792
O3 -0.811 -2.626 -1.328
C4 0.674 -0.732 -0.891
C5 -0.237 -0.291 0.220
O6 -1.117 -0.936 0.718
O7 0.109 0.966 0.601
N8 -0.654 1.423 1.687
C9 -0.337 2.606 2.011
Br10 0.959 3.694 1.208
H11 -1.121 -2.272 -0.474
H12 1.598 -1.085 -0.427
H13 0.946 0.113 -1.518
H14 -0.869 3.045 2.840

Double bonds: O1=C2, C5=O6, N8=C9

Angles: O1–C2–O3 122°, O1–C2–C4 120°, O3–C2–C4 118°, C2–C4–C5 117°, C4–C5–O6 126°, C4–C5–O7 109°, O6–C5–O7 125°, C5–O7–N8 112°, O7–N8–C9 111°, N8–C9–Br10 127°

N8=C9 Z: O7 and Br10 on the same side